# Conformers (calculated, isolated molecules, atoms numbered as in the SMILES, hydrogens last, ±0.1 kcal/mol)

## CN[C@H]1CCNC[C@H]1NC(=O)N(CCO)c1ncns1

{"conformer": "1", "shape": "C1-N2-C3-C4 172°; C7-C8-N9-C10 -75°; C8-N9-C10-O11 0°; N9-C10-N12-C13 -180°; C10-N12-C13-C14 -81°; N2 on C3 equatorial; N9 on C8 axial; hydrogen bond N9-H···N17 1.88 Å", "energy_above_the_lowest_kcal_per_mol": 0.00}
{"conformer": "2", "shape": "C1-N2-C3-C4 77°; C7-C8-N9-C10 -82°; C8-N9-C10-O11 -3°; N9-C10-N12-C13 179°; C10-N12-C13-C14 85°; N2 on C3 axial; N9 on C8 equatorial; hydrogen bond N9-H···N17 1.92 Å", "energy_above_the_lowest_kcal_per_mol": 0.72}
{"conformer": "3", "shape": "C1-N2-C3-C4 166°; C7-C8-N9-C10 -75°; C8-N9-C10-O11 2°; N9-C10-N12-C13 167°; C10-N12-C13-C14 88°; N2 on C3 equatorial; N9 on C8 axial; hydrogen bond N9-H···N2 2.19 Å", "energy_above_the_lowest_kcal_per_mol": 1.65}
{"conformer": "4", "shape": "C1-N2-C3-C4 61°; C7-C8-N9-C10 -80°; C8-N9-C10-O11 -6°; N9-C10-N12-C13 2°; C10-N12-C13-C14 83°; N2 on C3 equatorial; N9 on C8 axial", "energy_above_the_lowest_kcal_per_mol": 3.27}
{"conformer": "5", "shape": "C1-N2-C3-C4 170°; C7-C8-N9-C10 -65°; C8-N9-C10-O11 3°; N9-C10-N12-C13 -179°; C10-N12-C13-C14 85°; hydrogen bond N9-H···N17 1.94 Å", "energy_above_the_lowest_kcal_per_mol": 5.86}

## CN[C@H]1CCNC[C@@H]1NC(=O)N(CCO)c1ncns1

{"conformer": "1", "shape": "C1-N2-C3-C4 -57°; C7-C8-N9-C10 73°; C8-N9-C10-O11 -4°; N9-C10-N12-C13 10°; C10-N12-C13-C14 -98°; N2 on C3 equatorial; N9 on C8 equatorial; hydrogen bond N9-H···O15 2.11 Å", "energy_above_the_lowest_kcal_per_mol": 0.00}
{"conformer": "2", "shape": "C1-N2-C3-C4 74°; C7-C8-N9-C10 131°; C8-N9-C10-O11 -5°; N9-C10-N12-C13 -173°; C10-N12-C13-C14 85°; N2 on C3 equatorial; N9 on C8 equatorial; hydrogen bond N9-H···N17 1.87 Å; hydrogen bond O15-H···O11 2.06 Å", "energy_above_the_lowest_kcal_per_mol": 1.30}
{"conformer": "3", "shape": "C1-N2-C3-C4 165°; C7-C8-N9-C10 85°; C8-N9-C10-O11 -4°; N9-C10-N12-C13 15°; C10-N12-C13-C14 -96°; N2 on C3 axial; N9 on C8 axial; hydrogen bond N9-H···O15 1.99 Å", "energy_above_the_lowest_kcal_per_mol": 1.51}
{"conformer": "4", "shape": "C1-N2-C3-C4 150°; C7-C8-N9-C10 -65°; C8-N9-C10-O11 -2°; N9-C10-N12-C13 15°; C10-N12-C13-C14 -96°; N2 on C3 equatorial; N9 on C8 equatorial; hydrogen bond N9-H···O15 1.98 Å", "energy_above_the_lowest_kcal_per_mol": 2.79}
{"conformer": "5", "shape": "C1-N2-C3-C4 152°; C7-C8-N9-C10 82°; C8-N9-C10-O11 4°; N9-C10-N12-C13 -179°; C10-N12-C13-C14 -85°; N2 on C3 equatorial; N9 on C8 equatorial; hydrogen bond N9-H···N17 1.88 Å", "energy_above_the_lowest_kcal_per_mol": 4.81}